Calculated proton affinities of O=[N+]([O-])C1(O)CCOC1 (gas phase, 298.15 K, machine-learned potential, ±0.5 kcal/mol)

ion formed: atom, proton affinity (kcal/mol)
O=[N+]([O-])C1(O)CC[OH+]C1: O, 189.4